## Conformers of CP(C)C[C@H](CC=O)B(O)O (computed, gas phase, atoms numbered as in the SMILES, hydrogens last, machine-learned potential, ±0.004 eV)

conformer: shape | relative energy (eV)
- 1: C1-P2-C4-C5 -179°; P2-C4-C5-C6 -163°; C4-C5-C6-C7 71°; C5-C6-C7-O8 5°; C4-C5-B9-O10 -40° | 0.000
- 2: C1-P2-C4-C5 -177°; P2-C4-C5-C6 -65°; C4-C5-C6-C7 -75°; C5-C6-C7-O8 -9°; C4-C5-B9-O10 -17° | 0.199
- 3: C1-P2-C4-C5 98°; P2-C4-C5-C6 -56°; C4-C5-C6-C7 -70°; C5-C6-C7-O8 -12°; C4-C5-B9-O10 166° | 0.244
- 4: C1-P2-C4-C5 81°; P2-C4-C5-C6 -155°; C4-C5-C6-C7 -74°; C5-C6-C7-O8 -12°; C4-C5-B9-O10 173° | 0.268